## Calculated tautomeric equilibria (isolated molecules, 298.15 K, ±4 kJ/mol)

tautomer A: tautomer B | ΔH (A to B) (kJ/mol) | ΔG (A to B) (kJ/mol)
N#Cc1cnncc1Oc1cnoc1C(=O)Nc1ncno1: N#Cc1cnncc1Oc1cnoc1C(=O)N=c1[nH]cno1 | 7 | 10
N#Cc1cnncc1Oc1cnoc1C(=O)Nc1ncno1: N#Cc1cnncc1Oc1cnoc1C(=O)N=c1nc[nH]o1 | 78 | 81
N#Cc1cnncc1Oc1cnoc1C(=O)Nc1ncno1: N#Cc1cnncc1Oc1cnoc1C(O)=Nc1ncno1 | 8 | 12